Bond dissociation enthalpies of CN(CC(C)(C)C)C(=O)CBr (computed, isolated molecules, 298.15 K, machine-learned potential, ±2 kJ/mol)

bond: radicals formed | bond dissociation enthalpy (kJ/mol)
- C-H: [CH2]C(C)(C)CN(C)C(=O)CBr + hydrogen atom, [H] | 429.0
- C-H: CN([CH]C(C)(C)C)C(=O)CBr + hydrogen atom, [H] | 405.6
- C-H: CN(CC(C)(C)C)C(=O)[CH]Br + hydrogen atom, [H] | 398.5
- C-H: [CH2]N(CC(C)(C)C)C(=O)CBr + hydrogen atom, [H] | 385.3
- C-N: C[N]C(=O)CBr + [CH2]C(C)(C)C | 378.8
- C-N: C[N]CC(C)(C)C + O=[C]CBr | 373.7
- C-N: methyl radical, [CH3] + CC(C)(C)C[N]C(=O)CBr | 366.7
- C-C: C[C](C)CN(C)C(=O)CBr + methyl radical, [CH3] | 362.5
- C-C: CN([C]=O)CC(C)(C)C + [CH2]Br | 347.8
- C-C: [CH2]N(C)C(=O)CBr + tert-butyl radical, C[C](C)C | 333.2
- C-Br: [CH2]C(=O)N(C)CC(C)(C)C + bromine atom, [Br] | 273.8